Reaction energies, calculated (isolated molecules, 298.15 K, ±2 kJ/mol)

reaction: heat of reaction (kJ/mol), ΔG (kJ/mol)
- CC(=N)OCC=O + O (water) → CC(=N)OCC(O)O: -41, 8
- CC(=N)OCCC#N + ClCl (chlorine) → CC(=N)OCC(Cl)C#N + Cl (hydrogen chloride): -99, -97
- CC(=N)OCCC(C)=O + ClCl (chlorine) → CC(=N)OCCC(=O)CCl + Cl (hydrogen chloride): -104, -100
- CC(=N)OCCCO → C=CCOC(C)=N + O (water): 44, -3